**Geometry and vibrations, computed (gas phase, Å, at the energy minimum)**

CC(C)(/C=N\O)c1ncc2ncncc2n1, C10H11N5O

27
CC(C)(/C=N\O)c1ncc2ncncc2n1
C -0.04 1.87 2.01
H -0.54 2.77 2.36
H -2.13 2.21 0.31
H -1.53 0.03 3.28
N 1.21 -3.02 -2.80
H 1.01 1.77 -2.57
N 1.21 1.86 2.25
H 2.73 0.82 2.02
H 0.29 -3.46 -1.00
N -0.14 -0.97 -0.14
C 0.70 0.98 -1.89
C -1.07 -0.36 2.37
O 1.81 0.68 1.80
C 0.63 -2.68 -1.67
N 0.13 1.32 -0.76
C -2.25 1.39 1.02
H -2.88 0.63 0.56
H 2.09 -2.32 -4.53
N 1.51 -0.72 -3.41
C 0.91 -0.38 -2.24
C -0.88 0.78 1.38
H -2.74 1.75 1.92
C -0.24 0.31 0.09
H -1.71 -1.12 1.95
C 1.62 -2.01 -3.61
H -0.11 -0.81 2.62
C 0.44 -1.32 -1.32

Harmonic vibrations (cm^-1): 43, 57, 94, 139, 169, 176, 215, 239, 251, 278, 289, 316, 357, 376, 404, 427, 482, 486, 489, 530, 572, 611, 649, 666, 733, 765, 810, 841, 874, 888, 912, 940, 950, 961, 964, 971, 985, 1009, 1040, 1095, 1152, 1192, 1199, 1247, 1269, 1297, 1338, 1354, 1361, 1376, 1379, 1397, 1417, 1434, 1461, 1486, 1489, 1495, 1505, 1522, 1603, 1613, 1651, 1703, 3037, 3049, 3117, 3128, 3129, 3151, 3169, 3172, 3176, 3200, 3843
Zero-point energy: 131.8 kcal/mol
Entropy at 298.15 K (vibrations below 60 cm^-1 counted as 60): 482.1 J/(mol K)
Rotational constants (GHz): 1.173, 0.348, 0.337

CC(C)(/C=N\O)n1ncnn1, C5H9N5O

20
CC(C)(/C=N\O)n1ncnn1
O 2.24 -0.34 -1.93
H 2.79 -0.62 -2.66
H 1.37 -1.19 1.37
H -0.55 1.64 -1.24
H 2.35 -0.07 0.42
C 0.27 0.05 -0.02
N -2.39 -0.40 2.26
C 1.41 -0.19 0.96
C -3.02 -0.21 1.09
N -1.10 -0.34 2.00
H 0.23 2.18 0.26
C 0.29 1.48 -0.57
N 1.14 -1.20 -2.02
C 0.26 -0.98 -1.13
H -4.09 -0.20 0.98
H -0.60 -1.64 -1.20
N -2.18 -0.02 0.08
N -1.01 -0.12 0.70
H 1.22 1.64 -1.11
H 1.36 0.52 1.78

Harmonic vibrations (cm^-1): 31, 87, 120, 206, 229, 242, 252, 272, 308, 348, 410, 439, 468, 562, 603, 716, 725, 788, 835, 868, 898, 929, 969, 1020, 1024, 1040, 1043, 1158, 1179, 1198, 1225, 1255, 1307, 1320, 1348, 1368, 1388, 1405, 1429, 1485, 1492, 1496, 1509, 1519, 1711, 3057, 3070, 3139, 3150, 3173, 3176, 3192, 3294, 3842
Zero-point energy: 99.1 kcal/mol
Entropy at 298.15 K (vibrations below 60 cm^-1 counted as 60): 416.5 J/(mol K)
Rotational constants (GHz): 2.692, 0.718, 0.675

CC(C)(C=O)c1ccc(C=O)c(C(F)(F)F)c1, C12H11F3O2

28
CC(C)(C=O)c1ccc(C=O)c(C(F)(F)F)c1
C 2.77 0.66 0.68
H 0.53 2.07 1.23
F -2.78 -2.91 0.77
C 1.90 1.76 -1.39
O -3.92 0.71 2.46
C 1.86 0.51 -0.53
H 2.38 -1.60 -0.71
C -0.34 -0.80 -0.34
C -1.34 1.07 1.45
C -3.51 -0.11 1.67
C 2.37 -0.70 -1.31
H 0.04 -1.54 -1.02
C -2.14 -0.01 1.07
H -1.75 1.78 2.15
H 3.39 -0.50 -1.65
C -0.07 1.22 0.93
O 3.40 1.66 0.94
C 0.45 0.29 0.03
H -4.13 -0.95 1.36
H 1.76 -0.87 -2.20
H 2.91 1.95 -1.74
F -3.58 -1.76 -0.87
H 2.83 -0.23 1.33
C -1.62 -0.95 0.17
H 1.57 2.64 -0.83
H 1.24 1.64 -2.25
C -2.44 -2.13 -0.26
F -1.78 -2.91 -1.13

Harmonic vibrations (cm^-1): 29, 42, 56, 64, 120, 132, 138, 172, 213, 237, 239, 268, 291, 302, 324, 332, 342, 377, 382, 398, 468, 486, 533, 550, 614, 670, 673, 682, 730, 754, 796, 835, 870, 897, 925, 935, 966, 1002, 1020, 1023, 1042, 1077, 1134, 1148, 1178, 1201, 1209, 1232, 1257, 1278, 1305, 1324, 1356, 1404, 1405, 1429, 1446, 1463, 1488, 1492, 1513, 1516, 1534, 1617, 1657, 1750, 1779, 2916, 3030, 3037, 3049, 3117, 3121, 3129, 3140, 3180, 3211, 3237
Zero-point energy: 130.5 kcal/mol
Entropy at 298.15 K (vibrations below 60 cm^-1 counted as 60): 535.4 J/(mol K)
Rotational constants (GHz): 0.766, 0.291, 0.232

CC(C)(C=O)c1cnon1, C6H8N2O2

18
CC(C)(C=O)c1cnon1
H 0.28 -0.11 -2.47
C -0.21 -0.24 -0.38
N -0.70 0.72 1.85
C 0.17 0.41 0.92
H -2.27 -0.65 0.22
O 0.95 -2.29 -0.93
C 0.55 0.38 -1.54
H -2.04 0.87 -0.64
H -1.98 -0.66 -1.53
H 1.63 0.27 -1.41
C 0.15 -1.72 -0.23
O 0.02 1.26 2.88
N 1.35 1.29 2.59
H -0.39 -2.25 0.57
H 2.43 0.67 0.93
C 1.46 0.77 1.40
C -1.72 -0.17 -0.60
H 0.31 1.44 -1.61

Harmonic vibrations (cm^-1): 22, 63, 144, 202, 222, 249, 273, 322, 333, 398, 437, 519, 639, 700, 724, 843, 884, 890, 922, 933, 971, 1008, 1021, 1039, 1047, 1156, 1210, 1243, 1269, 1402, 1408, 1415, 1433, 1456, 1488, 1493, 1508, 1513, 1599, 1782, 2929, 3047, 3051, 3130, 3133, 3135, 3138, 3274
Zero-point energy: 87.2 kcal/mol
Entropy at 298.15 K (vibrations below 60 cm^-1 counted as 60): 403.7 J/(mol K)
Rotational constants (GHz): 2.453, 0.977, 0.879

CC(C)(C=O)c1ncccn1, C8H10N2O

21
CC(C)(C=O)c1ncccn1
O -2.74 1.61 0.30
C -0.50 0.75 -1.99
H 2.00 -3.12 1.88
H 2.89 -2.03 -0.21
C -2.06 0.69 -0.10
C 1.47 -2.32 1.39
H -2.51 -0.30 -0.29
C 0.27 -1.84 1.88
N -0.40 -0.85 1.28
C 1.95 -1.72 0.24
H -0.18 -2.25 2.78
N 1.30 -0.73 -0.38
H -0.08 2.17 1.15
C -0.01 2.12 0.06
H -0.95 -0.17 -2.37
C 0.15 -0.34 0.18
H 1.04 2.20 -0.23
H -1.03 1.60 -2.42
C -0.59 0.81 -0.46
H -0.56 2.96 -0.35
H 0.54 0.77 -2.30

Harmonic vibrations (cm^-1): 26, 88, 113, 190, 233, 252, 271, 284, 319, 343, 402, 408, 510, 546, 640, 680, 770, 818, 831, 869, 935, 970, 1004, 1009, 1010, 1014, 1044, 1092, 1113, 1177, 1201, 1207, 1261, 1305, 1338, 1396, 1407, 1424, 1461, 1469, 1488, 1492, 1506, 1519, 1610, 1623, 1785, 2932, 3040, 3046, 3115, 3128, 3138, 3146, 3178, 3182, 3224
Zero-point energy: 106.6 kcal/mol
Entropy at 298.15 K (vibrations below 60 cm^-1 counted as 60): 415.7 J/(mol K)
Rotational constants (GHz): 2.214, 0.834, 0.700

CC(C)(C=O)c1oc(O)c(O)c1Cl, C8H9ClO4

22
CC(C)(C=O)c1oc(O)c(O)c1Cl
H -0.83 -2.21 -1.10
C 0.23 0.04 0.05
Cl 0.04 2.36 1.54
O 1.20 -0.88 -0.26
H 4.14 -0.94 0.62
H -1.88 -1.39 1.12
C -1.54 1.13 -1.22
O 3.39 -1.30 0.14
H -2.17 -1.39 -1.92
H -0.81 1.45 -1.98
C 2.34 -0.49 0.35
C 0.78 0.99 0.85
C -1.16 -1.27 -1.54
C -1.16 -0.15 -0.49
H -0.50 -1.04 -2.37
O 3.11 1.30 1.78
O -2.56 1.74 -1.03
C 2.16 0.65 1.05
C -2.15 -0.46 0.63
H -3.15 -0.55 0.22
H 2.70 2.07 2.18
H -2.16 0.34 1.37

Harmonic vibrations (cm^-1): 20, 65, 93, 111, 135, 151, 194, 212, 226, 244, 258, 260, 273, 328, 331, 339, 343, 418, 468, 484, 645, 652, 677, 692, 703, 814, 897, 930, 969, 1002, 1042, 1050, 1141, 1161, 1198, 1217, 1258, 1311, 1355, 1395, 1402, 1406, 1428, 1488, 1490, 1503, 1508, 1514, 1620, 1760, 1782, 2917, 3046, 3048, 3126, 3130, 3136, 3138, 3820, 3834
Zero-point energy: 101.7 kcal/mol
Entropy at 298.15 K (vibrations below 60 cm^-1 counted as 60): 492.0 J/(mol K)
Rotational constants (GHz): 1.018, 0.575, 0.407